Computed conformers of CC(=O)O/C=C\[C@H]1C[C@H]1OC(C)=O (isolated molecules, atoms numbered as in the SMILES, hydrogens last, from a machine-learned potential, ±0.4 kJ/mol):

conformer: shape | ΔE (kJ/mol)
- 1: C1-C2-O4-C5 -178°; C2-O4-C5-C6 138°; C5-C6-C7-C8 -155°; C8-C9-O10-C11 162°; C9-O10-C11-C12 -172° | 0.00
- 2: C1-C2-O4-C5 -179°; C2-O4-C5-C6 -178°; C5-C6-C7-C8 142°; C8-C9-O10-C11 -90°; C9-O10-C11-C12 180° | 5.35
- 3: C1-C2-O4-C5 179°; C2-O4-C5-C6 179°; C5-C6-C7-C8 143°; C8-C9-O10-C11 -96°; C9-O10-C11-C12 178° | 5.49
- 4: C1-C2-O4-C5 -179°; C2-O4-C5-C6 -179°; C5-C6-C7-C8 42°; C8-C9-O10-C11 152°; C9-O10-C11-C12 -179° | 8.95